Vibrations (computed, isolated molecules, harmonic):

C=CCO[C@H](C=C)[S@@](C)=O, C7H12O2S:

Frequencies (harmonic, cm-1): 34, 62, 84, 95, 114, 165, 191, 210, 242, 282, 329, 368, 377, 437, 451, 560, 624, 685, 690, 797, 922, 930, 949, 952, 960, 972, 998, 1016, 1026, 1036, 1092, 1105, 1155, 1198, 1239, 1302, 1313, 1317, 1327, 1375, 1391, 1449, 1455, 1464, 1466, 1506, 1688, 1694, 3025, 3034, 3050, 3108, 3143, 3158, 3159, 3163, 3167, 3183, 3239, 3254
Zero-point energy: 4.884 eV
Entropy at 298.15 K (vibrations below 60 cm^-1 counted as 60): 457.5 J/(mol K)
Rotational constants (GHz): 1.556, 0.773, 0.653

C=CCO[C@H](C=C)c1ccc(C(F)(F)F)cc1, C13H13F3O:

Frequencies (harmonic, cm-1): 7, 21, 34, 53, 71, 86, 126, 150, 162, 188, 224, 264, 289, 331, 386, 401, 409, 424, 446, 473, 529, 571, 586, 593, 620, 643, 681, 705, 762, 784, 852, 859, 869, 927, 945, 951, 956, 974, 989, 996, 1013, 1020, 1031, 1038, 1089, 1104, 1123, 1149, 1176, 1189, 1200, 1206, 1229, 1291, 1306, 1314, 1321, 1338, 1356, 1359, 1380, 1391, 1446, 1450, 1463, 1502, 1555, 1632, 1666, 1692, 1693, 2994, 3021, 3096, 3140, 3157, 3161, 3170, 3178, 3192, 3210, 3210, 3235, 3258
Zero-point energy: 6.328 eV
Entropy at 298.15 K (vibrations below 60 cm^-1 counted as 60): 542.8 J/(mol K)
Rotational constants (GHz): 0.820, 0.235, 0.207

C=CCO[C@H](C=C)c1ccc(F)cc1, C12H13FO:

Frequencies (harmonic, cm-1): 29, 36, 69, 82, 90, 154, 187, 188, 222, 304, 343, 380, 415, 422, 436, 458, 514, 565, 580, 641, 642, 690, 741, 814, 832, 851, 870, 926, 943, 948, 953, 956, 981, 988, 1013, 1021, 1031, 1035, 1106, 1109, 1146, 1174, 1188, 1225, 1262, 1286, 1304, 1313, 1319, 1321, 1356, 1377, 1389, 1446, 1452, 1462, 1501, 1549, 1646, 1656, 1691, 1693, 2992, 3021, 3095, 3140, 3156, 3159, 3169, 3178, 3190, 3215, 3215, 3235, 3257
Zero-point energy: 5.973 eV
Entropy at 298.15 K (vibrations below 60 cm^-1 counted as 60): 484.4 J/(mol K)
Rotational constants (GHz): 0.961, 0.459, 0.358

C=CCO[C@H](C=C)c1ccc(OC)cc1, C13H16O2:

Frequencies (harmonic, cm-1): 23, 37, 57, 74, 96, 106, 125, 167, 186, 203, 267, 281, 339, 368, 379, 396, 424, 466, 497, 507, 558, 585, 637, 644, 684, 746, 795, 830, 844, 861, 928, 948, 950, 955, 958, 978, 999, 1012, 1022, 1030, 1032, 1080, 1100, 1115, 1127, 1183, 1183, 1191, 1212, 1232, 1289, 1298, 1311, 1314, 1330, 1333, 1355, 1383, 1392, 1451, 1456, 1461, 1480, 1500, 1507, 1518, 1555, 1631, 1662, 1691, 1692, 2986, 3021, 3022, 3089, 3094, 3139, 3149, 3157, 3158, 3166, 3171, 3188, 3205, 3219, 3234, 3242
Zero-point energy: 7.084 eV
Entropy at 298.15 K (vibrations below 60 cm^-1 counted as 60): 518.2 J/(mol K)
Rotational constants (GHz): 0.911, 0.359, 0.304